Calculated deprotonation enthalpies of COc1ccc[nH]1 (gas phase, 298.15 K, ±1.8 kJ/mol):

ion formed: atom | deprotonation enthalpy (kJ/mol)
COc1ccc[n-]1: N | 1485